Effects of one substituent, computed (gas phase, 298.15 K, from a machine-learned potential, ±0.5 kcal/mol)

**Bond dissociation enthalpy**

substituent: molecule; product; bond dissociation enthalpy (kcal/mol)
4-aminophenyl: CC(C)c1cccnc1-c1ccc(N)cc1; CC(C)c1[c]ccnc1-c1ccc(N)cc1 + [H]; 110.8
2-hydroxyethyl: CC(C)c1cccnc1CCO; CC(C)c1[c]ccnc1CCO + [H]; 110.9
dimethylamino: CC(C)c1cccnc1N(C)C; CC(C)c1[c]ccnc1N(C)C + [H]; 111.0
aminomethyl: CC(C)c1cccnc1CN; CC(C)c1[c]ccnc1CN + [H]; 111.1
H: CC(C)c1cccnc1; CC(C)c1[c]ccnc1 + [H]; 111.3
phenoxy: CC(C)c1cccnc1Oc1ccccc1; CC(C)c1[c]ccnc1Oc1ccccc1 + [H]; 111.7
acetoxy: CC(=O)Oc1ncccc1C(C)C; CC(=O)Oc1ncc[c]c1C(C)C + [H]; 111.9
methylsulfonyloxy: CC(C)c1cccnc1OS(C)(=O)=O; CC(C)c1[c]ccnc1OS(C)(=O)=O + [H]; 112.1

vinyl: C=CC1CCN(C(C)=O)CC1; C=C[C]1CCN(C(C)=O)CC1 + [H]; 83.9
ethynyl: C#CC1CCN(C(C)=O)CC1; C#C[C]1CCN(C(C)=O)CC1 + [H]; 87.3
methylthio: CSC1CCN(C(C)=O)CC1; CS[C]1CCN(C(C)=O)CC1 + [H]; 92.3
nitro: CC(=O)N1CCC([N+](=O)[O-])CC1; CC(=O)N1CC[C]([N+](=O)[O-])CC1 + [H]; 94.2
methylsulfonyl: CC(=O)N1CCC(S(C)(=O)=O)CC1; CC(=O)N1CC[C](S(C)(=O)=O)CC1 + [H]; 96.7
aminomethyl: CC(=O)N1CCC(CN)CC1; CC(=O)N1CC[C](CN)CC1 + [H]; 97.6
hydroxymethyl: CC(=O)N1CCC(CO)CC1; CC(=O)N1CC[C](CO)CC1 + [H]; 97.6
benzyl: CC(=O)N1CCC(Cc2ccccc2)CC1; CC(=O)N1CC[C](Cc2ccccc2)CC1 + [H]; 97.7

**Proton affinity**

substituent: molecule; product; proton affinity (kcal/mol)
cyano: N#CCNc1cccc(N)c1; N#CC[NH2+]c1cccc(N)c1; 208.8
trifluoromethyl: Nc1cccc(NCC(F)(F)F)c1; Nc1cccc([NH2+]CC(F)(F)F)c1; 213.0
carboxy: Nc1cccc(NCC(=O)O)c1; Nc1cccc([NH2+]CC(=O)O)c1; 220.0
acetyl: CC(=O)CNc1cccc(N)c1; CC(=O)C[NH2+]c1cccc(N)c1; 223.5
vinyl: C=CCNc1cccc(N)c1; C=CC[NH2+]c1cccc(N)c1; 223.8
isopropyl: CC(C)CNc1cccc(N)c1; CC(C)C[NH2+]c1cccc(N)c1; 226.1
cyclopropyl: Nc1cccc(NCC2CC2)c1; Nc1cccc([NH2+]CC2CC2)c1; 226.4
acetamido: CC(=O)NCNc1cccc(N)c1; CC(=O)NC[NH2+]c1cccc(N)c1; 226.9